Isomers, computed (isolated molecules, 298.15 K):

C6H9NO2 (±0.8 kJ/mol):

isomer                  relative enthalpy (kJ/mol)
C/C=N\C(=O)C[C@@H]1CO1  3
C/C=N/C(=O)C[C@@H]1CO1  0

C8H11NO2 (±0.9 kJ/mol):

isomer                       relative enthalpy (kJ/mol)
C#CC[C@@H]1COC(=O)[C@@H]1CN  6
C#CC[C@@H]1COC(=O)[C@H]1CN   0

C9H13NO (±0.9 kJ/mol):

isomer                relative enthalpy (kJ/mol)
C#CC/C=N\C(=O)CC(C)C  5
C#CC/C=N/C(=O)CC(C)C  0

C11H12O2S (±1 kJ/mol):

isomer                              relative enthalpy (kJ/mol)
C=CO[C@@H](/C=C\[C@H]1CO1)c1cccs1   10
C=CO[C@@H](/C=C\[C@@H]1CO1)c1cccs1  9
C=CO[C@@H](/C=C/[C@@H]1CO1)c1cccs1  4
C=CO[C@@H](/C=C/[C@H]1CO1)c1cccs1   0

C12H12N2S2 (±3 kJ/mol):

isomer                            relative enthalpy (kJ/mol)
c1cc2c(cc1SCc1cnns1)CCC2          67
c1ccc(CS[C@@H]2Cc3nc[nH]c3S2)cc1  22
c1cc(CSSCc2ccncc2)ccn1            0

C6H10O2S (±0.8 kJ/mol):

isomer           relative enthalpy (kJ/mol)
COC(=O)/C=C\CSC  3
COC(=O)/C=C/CSC  0